Calculated bond lengths and angles (gas phase, atoms numbered as in the SMILES, hydrogens last):

CC(C)C[C@H](C)n1ccc(NN)n1:

| bond | length (Å) |
| --- | --- |
| C1-C2 | 1.524 |
| C2-C3 | 1.524 |
| C2-C4 | 1.526 |
| C4-C5 | 1.526 |
| C5-C6 | 1.521 |
| C5-N7 | 1.454 |
| N7:C8 | 1.346 |
| C8:C9 | 1.378 |
| C9:C10 | 1.411 |
| C10-N11 | 1.394 |
| N11-N12 | 1.419 |
| C10:N13 | 1.329 |
| N13:N7 | 1.356 |
| C1-H14 | 1.090 |
| C1-H15 | 1.090 |
| C1-H16 | 1.092 |
| C2-H17 | 1.094 |
| C3-H18 | 1.090 |
| C3-H19 | 1.090 |
| C3-H20 | 1.092 |
| C4-H21 | 1.092 |
| C4-H22 | 1.095 |
| C5-H23 | 1.091 |
| C6-H24 | 1.089 |
| C6-H25 | 1.089 |
| C6-H26 | 1.089 |
| C8-H27 | 1.077 |
| C9-H28 | 1.075 |
| N11-H29 | 1.007 |
| N12-H30 | 1.012 |
| N12-H31 | 1.017 |

| angle | value (degrees) |
| --- | --- |
| C1-C2-C3 | 110.3 |
| C1-C2-C4 | 112.1 |
| C3-C2-C4 | 109.7 |
| C2-C4-C5 | 115.1 |
| C4-C5-C6 | 111.6 |
| C4-C5-N7 | 110.3 |
| C6-C5-N7 | 110.4 |
| C5-N7-C8 | 128.2 |
| C5-N7-N13 | 119.7 |
| C8-N7-N13 | 112.0 |
| N7-C8-C9 | 107.6 |
| C8-C9-C10 | 103.8 |
| C9-C10-N11 | 126.9 |
| C9-C10-N13 | 112.0 |

CC(C)C[C@H](C[C@@H](O)c1ccncn1)c1nsnc1O:

| bond | length (Å) |
| --- | --- |
| C1-C2 | 1.527 |
| C2-C3 | 1.525 |
| C2-C4 | 1.534 |
| C4-C5 | 1.534 |
| C5-C6 | 1.536 |
| C6-C7 | 1.534 |
| C7-O8 | 1.413 |
| C7-C9 | 1.518 |
| C9:C10 | 1.389 |
| C10:C11 | 1.387 |
| C11:N12 | 1.335 |
| N12:C13 | 1.333 |
| C13:N14 | 1.330 |
| C5-C15 | 1.500 |
| C15:N16 | 1.320 |
| N16:S17 | 1.635 |
| S17:N18 | 1.635 |
| N18:C19 | 1.308 |
| C19-O20 | 1.341 |
| N14:C9 | 1.339 |
| C19:C15 | 1.435 |
| C1-H21 | 1.091 |
| C1-H22 | 1.090 |
| C1-H23 | 1.090 |
| C2-H24 | 1.094 |
| C3-H25 | 1.090 |
| C3-H26 | 1.091 |
| C3-H27 | 1.091 |
| C4-H28 | 1.091 |
| C4-H29 | 1.094 |
| C5-H30 | 1.091 |
| C6-H31 | 1.091 |
| C6-H32 | 1.090 |
| C7-H33 | 1.091 |
| O8-H34 | 0.964 |
| C10-H35 | 1.078 |
| C11-H36 | 1.083 |
| C13-H37 | 1.082 |
| O20-H38 | 0.963 |

| angle | value (degrees) |
| --- | --- |
| C1-C2-C3 | 110.5 |
| C1-C2-C4 | 113.8 |
| C3-C2-C4 | 112.3 |
| C2-C4-C5 | 117.1 |
| C4-C5-C6 | 109.7 |
| C4-C5-C15 | 114.0 |
| C6-C5-C15 | 111.2 |
| C5-C6-C7 | 114.5 |
| C6-C7-O8 | 113.1 |
| C6-C7-C9 | 112.5 |
| O8-C7-C9 | 112.3 |
| C7-C9-C10 | 122.9 |
| C7-C9-N14 | 116.0 |
| C10-C9-N14 | 121.1 |

CC(C)C[C@](CCl)(CN(C)c1ccsc1)[C@H](CO)c1cnn[nH]1:

| bond | length (Å) |
| --- | --- |
| C1-C2 | 1.527 |
| C2-C3 | 1.526 |
| C2-C4 | 1.538 |
| C4-C5 | 1.538 |
| C5-C6 | 1.527 |
| C6-Cl7 | 1.793 |
| C5-C8 | 1.552 |
| C8-N9 | 1.456 |
| N9-C10 | 1.461 |
| N9-C11 | 1.408 |
| C11:C12 | 1.433 |
| C12:C13 | 1.362 |
| C13:S14 | 1.709 |
| S14:C15 | 1.715 |
| C5-C16 | 1.569 |
| C16-C17 | 1.525 |
| C17-O18 | 1.430 |
| C16-C19 | 1.501 |
| C19:C20 | 1.376 |
| C20:N21 | 1.359 |
| N21:N22 | 1.304 |
| N22:N23 | 1.339 |
| C15:C11 | 1.374 |
| N23:C19 | 1.353 |
| C1-H24 | 1.090 |
| C1-H25 | 1.087 |
| C1-H26 | 1.092 |
| C2-H27 | 1.090 |
| C3-H28 | 1.090 |
| C3-H29 | 1.092 |
| C3-H30 | 1.089 |
| C4-H31 | 1.095 |
| C4-H32 | 1.092 |
| C6-H33 | 1.084 |
| C6-H34 | 1.088 |
| C8-H35 | 1.089 |
| C8-H36 | 1.091 |
| C10-H37 | 1.087 |
| C10-H38 | 1.096 |
| C10-H39 | 1.087 |
| C12-H40 | 1.079 |
| C13-H41 | 1.077 |
| C15-H42 | 1.076 |
| C16-H43 | 1.093 |
| C17-H44 | 1.092 |
| C17-H45 | 1.090 |
| O18-H46 | 0.959 |
| C20-H47 | 1.075 |
| N23-H48 | 1.007 |

| angle | value (degrees) |
| --- | --- |
| C1-C2-C3 | 108.8 |
| C1-C2-C4 | 113.6 |
| C3-C2-C4 | 108.7 |
| C2-C4-C5 | 120.0 |
| C4-C5-C6 | 113.2 |
| C4-C5-C8 | 105.8 |
| C4-C5-C16 | 115.3 |
| C6-C5-C8 | 108.8 |
| C6-C5-C16 | 106.5 |
| C8-C5-C16 | 107.0 |
| C5-C6-Cl7 | 113.5 |
| C5-C8-N9 | 113.9 |
| C8-N9-C10 | 114.0 |
| C8-N9-C11 | 117.7 |

CC(C)C[C@](CCl)(CN(C)c1ccsc1)[C@@H](CO)c1cnn[nH]1:

| bond | length (Å) |
| --- | --- |
| C1-C2 | 1.527 |
| C2-C3 | 1.527 |
| C2-C4 | 1.539 |
| C4-C5 | 1.539 |
| C5-C6 | 1.535 |
| C6-Cl7 | 1.802 |
| C5-C8 | 1.558 |
| C8-N9 | 1.457 |
| N9-C10 | 1.450 |
| N9-C11 | 1.396 |
| C11:C12 | 1.434 |
| C12:C13 | 1.364 |
| C13:S14 | 1.704 |
| S14:C15 | 1.713 |
| C5-C16 | 1.556 |
| C16-C17 | 1.530 |
| C17-O18 | 1.420 |
| C16-C19 | 1.499 |
| C19:C20 | 1.377 |
| C20:N21 | 1.362 |
| N21:N22 | 1.301 |
| N22:N23 | 1.341 |
| C15:C11 | 1.378 |
| N23:C19 | 1.354 |
| C1-H24 | 1.092 |
| C1-H25 | 1.090 |
| C1-H26 | 1.088 |
| C2-H27 | 1.093 |
| C3-H28 | 1.092 |
| C3-H29 | 1.091 |
| C3-H30 | 1.090 |
| C4-H31 | 1.091 |
| C4-H32 | 1.093 |
| C6-H33 | 1.086 |
| C6-H34 | 1.087 |
| C8-H35 | 1.092 |
| C8-H36 | 1.086 |
| C10-H37 | 1.090 |
| C10-H38 | 1.085 |
| C10-H39 | 1.097 |
| C12-H40 | 1.078 |
| C13-H41 | 1.076 |
| C15-H42 | 1.075 |
| C16-H43 | 1.094 |
| C17-H44 | 1.088 |
| C17-H45 | 1.092 |
| O18-H46 | 0.958 |
| C20-H47 | 1.075 |
| N23-H48 | 1.007 |

| angle | value (degrees) |
| --- | --- |
| C1-C2-C3 | 108.9 |
| C1-C2-C4 | 111.5 |
| C3-C2-C4 | 109.6 |
| C2-C4-C5 | 119.8 |
| C4-C5-C6 | 113.4 |
| C4-C5-C8 | 107.3 |
| C4-C5-C16 | 111.4 |
| C6-C5-C8 | 104.9 |
| C6-C5-C16 | 109.2 |
| C8-C5-C16 | 110.5 |
| C5-C6-Cl7 | 116.4 |
| C5-C8-N9 | 113.9 |
| C8-N9-C10 | 116.1 |
| C8-N9-C11 | 118.2 |